Calculated conformers (isolated molecules, atoms numbered as in the SMILES, hydrogens last, machine-learned potential, ±0.4 kJ/mol)

**CC(=O)[C@H]1C[C@@H](Br)CC[C@H]1[N+](=O)[O-]**

conformer	shape	relative energy (kJ/mol)
1	C1-C2-C4-C5 12°; C9-C10-N11-O12 130°; C2 on C4 equatorial; Br7 on C6 equatorial; N11 on C10 axial	0.0
2	C1-C2-C4-C5 -169°; C9-C10-N11-O12 -37°; C2 on C4 equatorial; Br7 on C6 equatorial; N11 on C10 axial	6.3
3	C1-C2-C4-C5 59°; C9-C10-N11-O12 165°; C2 on C4 axial; Br7 on C6 axial; N11 on C10 equatorial	7.8
4	C1-C2-C4-C5 -135°; C9-C10-N11-O12 177°; C2 on C4 axial; Br7 on C6 axial; N11 on C10 equatorial	18.0
5	C1-C2-C4-C5 12°; C9-C10-N11-O12 -80°	25.7

**CCOc1cc(NC)cc(N(C)c2cccnc2)n1**

conformer	shape	relative energy (kJ/mol)
1	C1-C2-O3-C4 180°; C2-O3-C4-C5 180°; C5-C6-N7-C8 16°; C9-C10-N11-C12 179°; C10-N11-C13-C14 -46°	0.0
2	C1-C2-O3-C4 180°; C2-O3-C4-C5 -180°; C5-C6-N7-C8 166°; C9-C10-N11-C12 -158°; C10-N11-C13-C14 -125°	0.0
3	C1-C2-O3-C4 -179°; C2-O3-C4-C5 -180°; C5-C6-N7-C8 -166°; C9-C10-N11-C12 179°; C10-N11-C13-C14 -47°	0.5
4	C1-C2-O3-C4 179°; C2-O3-C4-C5 -179°; C5-C6-N7-C8 168°; C9-C10-N11-C12 -158°; C10-N11-C13-C14 57°	0.8
5	C1-C2-O3-C4 80°; C2-O3-C4-C5 -177°; C5-C6-N7-C8 167°; C9-C10-N11-C12 -162°; C10-N11-C13-C14 60°	2.0

**CSCN(C)C(=O)CCN**

conformer	shape	relative energy (kJ/mol)
1	C1-S2-C3-N4 -64°; S2-C3-N4-C5 -65°; C3-N4-C6-O7 8°; N4-C6-C8-C9 173°; C6-C8-C9-N10 -64°; hydrogen bond N10-H···O7 2.29 Å	0.0
2	C1-S2-C3-N4 -63°; S2-C3-N4-C5 -63°; C3-N4-C6-O7 -171°; N4-C6-C8-C9 173°; C6-C8-C9-N10 -66°; hydrogen bond N10-H···O7 2.30 Å	5.3
3	C1-S2-C3-N4 -69°; S2-C3-N4-C5 91°; C3-N4-C6-O7 172°; N4-C6-C8-C9 -177°; C6-C8-C9-N10 67°	9.3
4	C1-S2-C3-N4 176°; S2-C3-N4-C5 -81°; C3-N4-C6-O7 -172°; N4-C6-C8-C9 180°; C6-C8-C9-N10 -68°	10.8
5	C1-S2-C3-N4 69°; S2-C3-N4-C5 69°; C3-N4-C6-O7 -3°; N4-C6-C8-C9 81°; C6-C8-C9-N10 179°	12.5

**C=C(C)CC(=O)O/N=C/N**

conformer	shape	relative energy (kJ/mol)
1	C1-C2-C4-C5 -111°; C2-C4-C5-O6 -80°; C4-C5-O7-N8 -179°; C5-O7-N8-C9 164°; N8-C9-N10-H19 14°	0.0
2	C1-C2-C4-C5 114°; C2-C4-C5-O6 81°; C4-C5-O7-N8 -179°; C5-O7-N8-C9 -154°; N8-C9-N10-H19 -151°	0.1
3	C1-C2-C4-C5 -116°; C2-C4-C5-O6 10°; C4-C5-O7-N8 -180°; C5-O7-N8-C9 172°; N8-C9-N10-H19 14°	0.5
4	C1-C2-C4-C5 113°; C2-C4-C5-O6 -3°; C4-C5-O7-N8 1°; C5-O7-N8-C9 -179°; N8-C9-N10-H19 153°	1.2

**C=C(C)/C=N\OC(=O)CC(N)=O**

conformer	shape	relative energy (kJ/mol)
1	C1-C2-C4-N5 -177°; C4-N5-O6-C7 -171°; N5-O6-C7-O8 5°; O6-C7-C9-C10 -140°; C7-C9-C10-N11 -35°; hydrogen bond N11-H···O8 2.02 Å	0.0
2	C1-C2-C4-N5 179°; C4-N5-O6-C7 -177°; N5-O6-C7-O8 2°; O6-C7-C9-C10 -138°; C7-C9-C10-N11 -35°; hydrogen bond N11-H···O8 2.02 Å	0.0

**O=C[C@H](CS)c1cccs1**

conformer	shape	relative energy (kJ/mol)
1	O1-C2-C3-C4 10°; C2-C3-C4-S5 69°; C3-C4-S5-H15 -72°; C2-C3-C6-C7 50°	0.0
2	O1-C2-C3-C4 2°; C2-C3-C4-S5 172°; C3-C4-S5-H15 61°; C2-C3-C6-C7 61°	1.5
3	O1-C2-C3-C4 -10°; C2-C3-C4-S5 -65°; C3-C4-S5-H15 75°; C2-C3-C6-C7 48°	4.6
4	O1-C2-C3-C4 17°; C2-C3-C4-S5 68°; C3-C4-S5-H15 82°; C2-C3-C6-C7 52°	5.5
5	O1-C2-C3-C4 -107°; C2-C3-C4-S5 175°; C3-C4-S5-H15 62°; C2-C3-C6-C7 -110°	5.8